Computed isomers (isolated molecules, 298.15 K)

C7H8ClN3O2 (±2 kJ/mol)

isomer: enthalpy above the lowest of these (kJ/mol)
Cc1c(Cl)nnc(CO)c1C(N)=O: 0
COC(=O)Cc1nnc(N)cc1Cl: 3
CCO[C@H]1COc2nc(Cl)nnc21: 129

C3H9NO2S2 (±1.5 kJ/mol)

CCNS(=O)(=O)CS: 0
CSCNS(C)(=O)=O: 5
C[S@](=O)[C@](N)(O)CS: 24

C8H12F3NO (±1 kJ/mol)

C=C[C@H](CC)N/C=C\OC(F)(F)F: 0
C=C[C@H](CC)N/C=C/OC(F)(F)F: 10

C10H9ClN6O3S2 (±4 kJ/mol)

CCOc1nnc2[nH]nc(Cl)c2c1S(=O)(=O)Nc1cnsc1: 0
CCc1cnc(Cc2nc(S(=O)(=O)c3nnns3)[nH]c2Cl)o1: 2

C5H9NOS (±0.8 kJ/mol)

CS/C=C(\C)C(N)=O: 0
CS/C=C(/C)C(N)=O: 9

C12H22ClFN2OS (±1.2 kJ/mol)

C[C@H]1CC[C@@]2(Cl)C[C@](F)(OCNN)[C@H](C)S[C@@H]2C1: 0
C[C@H]1CC[C@]2(Cl)C[C@@](F)(OCNN)[C@H](C)S[C@H]2C1: 2
C[C@H]1CC[C@@]2(Cl)C[C@](F)(OCNN)[C@@H](C)S[C@H]2C1: 9
C[C@H]1CC[C@]2(Cl)C[C@](F)(OCNN)[C@H](C)S[C@@H]2C1: 11

C10H12O3 (±1 kJ/mol)

C=C[C@H](O)OC/C=C/c1ccco1: 0
C=C[C@H](O)OC/C=C\c1ccco1: 4

C9H10O2 (±2 kJ/mol)

CO/C=C/C=C/c1ccco1: 0
C#C/C(=C\OC(C)=O)C1CC1: 80